Effects of one substituent, calculated (isolated molecules, 298.15 K, from a machine-learned potential, ±0.5 kcal/mol):

Bond dissociation enthalpy:

substituent: molecule; product; bond dissociation enthalpy (kcal/mol)
dimethylamino: CN(C)c1cccc(NC(=O)CO)c1; CN(C)c1cccc(N[C]=O)c1 + [CH2]O; 85.4
tert-butyl: CC(C)(C)c1cccc(NC(=O)CO)c1; CC(C)(C)c1cccc(N[C]=O)c1 + [CH2]O; 85.4
ethyl: CCc1cccc(NC(=O)CO)c1; CCc1cccc(N[C]=O)c1 + [CH2]O; 85.4
methoxycarbonyl: COC(=O)c1cccc(NC(=O)CO)c1; COC(=O)c1cccc(N[C]=O)c1 + [CH2]O; 85.6
acetyl: CC(=O)c1cccc(NC(=O)CO)c1; CC(=O)c1cccc(N[C]=O)c1 + [CH2]O; 85.7
hydroxy: O=C(CO)Nc1cccc(O)c1; O=[C]Nc1cccc(O)c1 + [CH2]O; 85.7
fluoro: O=C(CO)Nc1cccc(F)c1; O=[C]Nc1cccc(F)c1 + [CH2]O; 85.8
trifluoromethyl: O=C(CO)Nc1cccc(C(F)(F)F)c1; O=[C]Nc1cccc(C(F)(F)F)c1 + [CH2]O; 86.1

dimethylamino: CN(C)CSCC=O; CN(C)C[S] + [CH2]C=O; 66.4
trifluoromethyl: O=CCSCC(F)(F)F; [CH2]C=O + FC(F)(F)C[S]; 67.5
methoxycarbonyl: COC(=O)CSCC=O; COC(=O)C[S] + [CH2]C=O; 68.2
bromo: O=CCSCBr; [CH2]C=O + [S]CBr; 68.3
carboxy: O=CCSCC(=O)O; [CH2]C=O + O=C(O)C[S]; 68.3
methylsulfonyl: CS(=O)(=O)CSCC=O; CS(=O)(=O)C[S] + [CH2]C=O; 69.0
vinyl: C=CCSCC=O; C=CC[S] + [CH2]C=O; 69.0
4-cyanophenyl: N#Cc1ccc(CSCC=O)cc1; N#Cc1ccc(C[S])cc1 + [CH2]C=O; 69.7

Proton affinity:

substituent: molecule; product; proton affinity (kcal/mol)
nitro: CCCC(=O)C[N+](=O)[O-]; CCCC(=[OH+])C[N+](=O)[O-]; 192.0
chloro: CCCC(=O)CCl; CCCC(=[OH+])CCl; 195.9
4-cyanophenyl: CCCC(=O)Cc1ccc(C#N)cc1; CCCC(=[OH+])Cc1ccc(C#N)cc1; 198.4
ethynyl: C#CCC(=O)CCC; C#CCC(=[OH+])CCC; 200.6
isopropyl: CCCC(=O)CC(C)C; CCCC(=[OH+])CC(C)C; 201.5
tert-butyl: CCCC(=O)CC(C)(C)C; CCCC(=[OH+])CC(C)(C)C; 204.0
acetyl: CCCC(=O)CC(C)=O; CCCC(=[OH+])CC(C)=O; 209.1
methoxycarbonyl: CCCC(=O)CC(=O)OC; CCCC(=[OH+])CC(=O)OC; 210.8